**Conformers, calculated (isolated molecules, atoms numbered as in the SMILES, hydrogens last, from a machine-learned potential, ±0.1 kcal/mol)**

O=S(=O)(Nc1ccccc1)[C@]12CCCC[C@H]1[C@@H]1CCC[C@@H]1O2

conformer: shape | ΔE (kcal/mol)
1: O1-S2-N4-C5 -179°; S2-N4-C5-C6 63°; O1-S2-C11-C12 171°; S2 on C11 axial; O22 on C11 equatorial; C17 on C16 axial | 0.00
2: O1-S2-N4-C5 -74°; S2-N4-C5-C6 112°; O1-S2-C11-C12 176°; S2 on C11 axial; O22 on C11 equatorial; C17 on C16 axial | 3.14
3: O1-S2-N4-C5 -82°; S2-N4-C5-C6 -74°; O1-S2-C11-C12 176°; S2 on C11 axial; O22 on C11 equatorial; C17 on C16 axial | 3.16
4: O1-S2-N4-C5 -179°; S2-N4-C5-C6 -124°; O1-S2-C11-C12 178° | 3.60
5: O1-S2-N4-C5 -171°; S2-N4-C5-C6 49°; O1-S2-C11-C12 -171° | 4.45

CNc1cccc(C)c1C

1: C1-N2-C3-C4 -15° | 0.00
2: C1-N2-C3-C4 -107° | 2.52

O=C(Nc1cccc(S(=O)(=O)c2nnccc2Cl)c1)c1ncon1

1: O1-C2-N3-C4 0°; C2-N3-C4-C5 0°; C7-C8-S9-O10 157°; C8-S9-C12-N13 -1°; O1-C2-C20-N21 179°; hydrogen bond N3-H···N21 2.20 Å | 0.00
2: O1-C2-N3-C4 0°; C2-N3-C4-C5 0°; C7-C8-S9-O10 -24°; C8-S9-C12-N13 1°; O1-C2-C20-N21 2° | 0.72
3: O1-C2-N3-C4 -2°; C2-N3-C4-C5 -173°; C7-C8-S9-O10 -17°; C8-S9-C12-N13 -4°; O1-C2-C20-N21 -180°; hydrogen bond N3-H···N21 2.20 Å | 0.73

CN(c1cnc2ccccc2c1)[C@H]1CCC[C@H]2CCCCC[C@H]21

1: C1-N2-C3-C4 -176°; C1-N2-C13-C14 -36°; N2 on C13 equatorial; C18 on C17 equatorial; C22 on C23 axial | 0.00
2: C1-N2-C3-C4 8°; C1-N2-C13-C14 -35°; N2 on C13 equatorial; C18 on C17 equatorial; C22 on C23 axial | 0.37
3: C1-N2-C3-C4 1°; C1-N2-C13-C14 -27°; N2 on C13 equatorial; C18 on C17 equatorial; C22 on C23 axial | 0.49
4: C1-N2-C3-C4 -174°; C1-N2-C13-C14 -28°; N2 on C13 equatorial; C18 on C17 equatorial; C22 on C23 axial | 1.47
5: C1-N2-C3-C4 11°; C1-N2-C13-C14 -38°; N2 on C13 equatorial; C18 on C17 equatorial; C22 on C23 axial | 1.62

CN(c1cnc2ccccc2c1)[C@H]1CCC[C@H]2CCCCC[C@@H]21

1: C1-N2-C3-C4 169°; C1-N2-C13-C14 -78°; N2 on C13 equatorial; C18 on C17 equatorial; C22 on C23 equatorial | 0.00
2: C1-N2-C3-C4 -169°; C1-N2-C13-C14 -56°; N2 on C13 equatorial; C18 on C17 equatorial; C22 on C23 equatorial | 0.02
3: C1-N2-C3-C4 -169°; C1-N2-C13-C14 -62°; N2 on C13 equatorial; C18 on C17 equatorial; C22 on C23 equatorial | 0.07
4: C1-N2-C3-C4 -22°; C1-N2-C13-C14 -75°; N2 on C13 equatorial; C18 on C17 equatorial; C22 on C23 equatorial | 1.03
5: C1-N2-C3-C4 169°; C1-N2-C13-C14 -76°; N2 on C13 equatorial; C18 on C17 equatorial; C22 on C23 equatorial | 3.08

CN(c1cnc2ccccc2c1)[C@H]1CCC[C@@H]2CCCCC[C@H]21

1: C1-N2-C3-C4 64°; C1-N2-C13-C14 54°; N2 on C13 axial; C18 on C17 equatorial; C22 on C23 equatorial | 0.00
2: C1-N2-C3-C4 -114°; C1-N2-C13-C14 52°; N2 on C13 axial; C18 on C17 equatorial; C22 on C23 equatorial | 0.11
3: C1-N2-C3-C4 -167°; C1-N2-C13-C14 -54°; N2 on C13 axial; C18 on C17 equatorial; C22 on C23 equatorial | 0.27
4: C1-N2-C3-C4 164°; C1-N2-C13-C14 -88°; N2 on C13 axial; C18 on C17 equatorial; C22 on C23 equatorial | 0.32
5: C1-N2-C3-C4 -12°; C1-N2-C13-C14 -89°; N2 on C13 axial; C18 on C17 equatorial; C22 on C23 equatorial | 0.35